Tautomeric equilibria, computed (gas phase, 298.15 K, from a machine-learned potential, ±0.5 kcal/mol)

tautomer A: tautomer B; ΔH (A to B) (kcal/mol); ΔG (A to B) (kcal/mol); B at equilibrium (%)
C=C(O)OC(O)(O)CSC: CSCC(O)(O)OC(C)=O; -25.9; -26.7; >99
N#Cc1ccc(C(O)(O)C=CO)cc1: N#Cc1ccc(C(O)(O)CC=O)cc1; -7.4; -7.7; >99
N=C(O)CC(O)O: NC(=O)CC(O)O; -13.9; -14.1; >99
NC(O)=CC(O)O: NC(=O)CC(O)O; -22.2; -22.1; >99
NCCC(O)(O)C=C(O)O: NCCC(O)(O)CC(=O)O; -24.5; -24.0; >99